Reaction energies (calculated, gas phase, 298.15 K, ±0.03 eV)

{"reaction": "C=CC12CCCC1(F)CCNC2 + chlorine, ClCl = C=CC12CCC(Cl)C1(F)CCNC2 + hydrogen chloride, Cl", "type": "chlorination of a saturated carbon", "heat_of_reaction_ev": -1.268, "gibbs_energy_of_reaction_ev": -1.241}
{"reaction": "C=CC12CCCC1(F)CCNC2 + hydrogen bromide, Br = FC12CCCC1(CCBr)CNCC2", "type": "addition of hydrogen bromide to the C=C bond", "heat_of_reaction_ev": -0.713, "gibbs_energy_of_reaction_ev": -0.280}
{"reaction": "C=CC12CCCC1(F)CCNC2 + hydrogen chloride, Cl = CC(Cl)C12CCCC1(F)CCNC2", "type": "addition of hydrogen chloride to the C=C bond", "heat_of_reaction_ev": -0.564, "gibbs_energy_of_reaction_ev": -0.089}
{"reaction": "C=CC12CCCC1(F)CCNC2 + hydrogen, [H][H] = CCC12CCCC1(F)CCNC2", "type": "hydrogenation of the C=C bond", "heat_of_reaction_ev": -1.287, "gibbs_energy_of_reaction_ev": -0.933}
{"reaction": "C=CC12CCCC1(F)CCNC2 + chlorine, ClCl = C=CC12CCCC1(F)CC(Cl)NC2 + hydrogen chloride, Cl", "type": "chlorination of a saturated carbon", "heat_of_reaction_ev": -1.322, "gibbs_energy_of_reaction_ev": -1.312}
{"reaction": "C=CC12CCCC1(F)CCNC2 + water, O = OCCC12CCCC1(F)CCNC2", "type": "addition of water to the C=C bond", "heat_of_reaction_ev": -0.323, "gibbs_energy_of_reaction_ev": 0.213}
{"reaction": "C=CC12CCCC1(F)CCNC2 + bromine, BrBr = FC12CCCC1(C(Br)CBr)CNCC2", "type": "addition of bromine to the C=C bond", "heat_of_reaction_ev": -1.047, "gibbs_energy_of_reaction_ev": -0.536}
{"reaction": "C=CC12CCCC1(F)CCNC2 + methane, C = ethylene, C=C + CC12CCCC1(F)CCNC2", "type": "exchange of groups with methane", "heat_of_reaction_ev": 0.196, "gibbs_energy_of_reaction_ev": 0.146}